Isomers of C12H13BrN2O4S (computed, isolated molecules, 298.15 K, ±0.013 eV)

isomer	relative enthalpy (eV)
O=C[C@]12OCC[C@]1(NC(=O)Nc1ccsc1)[C@@H](Br)[C@@H]2O	0.000
O=C[C@]12OCC[C@]1(NC(=O)Nc1ccsc1)[C@H](Br)[C@@H]2O	0.114